Molecules in contact, computed (isolated molecules, best geometry found, against the relaxed molecules far apart, machine-learned potential, ±0.4 kJ/mol)

pair: binding energy (kJ/mol)
CN(C)/C=C/N with c1ccoc1: 20